## Calculated reaction enthalpies from bond strengths (isolated molecules, 298.15 K, bond dissociation enthalpies in kJ/mol, ±2 kJ/mol)

C1=CC(Cc2ccccc2)OOC1 + hydrogen chloride, Cl → Clc1ccc(CC2C=CCOO2)cc1 + hydrogen, [H][H]
Broken: C-H in C1=CC(Cc2ccccc2)OOC1 472.3, Cl-H in hydrogen chloride, Cl 431.1
Formed: C-Cl in Clc1ccc(CC2C=CCOO2)cc1 405.8, H-H in hydrogen, [H][H] 435.4
ΔH = 903.4 - 841.2 = 62.2 kJ/mol